Bond lengths and angles of C=C[C@H]1C[C@@](O)(C(F)F)CCN1CCO (calculated, gas phase, atoms numbered as in the SMILES, hydrogens last)

bond	length (Å)
C1=C2	1.331
C2-C3	1.499
C3-C4	1.530
C4-C5	1.522
C5-O6	1.422
C5-C7	1.520
C7-F8	1.364
C7-F9	1.356
C5-C10	1.517
C10-C11	1.517
C11-N12	1.463
N12-C13	1.464
C13-C14	1.519
C14-O15	1.413
N12-C3	1.469

angle	value (degrees)
C1-C2-C3	124.0
C2-C3-C4	108.0
C2-C3-N12	111.2
C4-C3-N12	109.5
C3-C4-C5	112.4
C4-C5-O6	111.7
C4-C5-C7	111.4
C4-C5-C10	109.9
O6-C5-C7	106.8
O6-C5-C10	106.7
C7-C5-C10	110.2
C5-C7-F8	109.4
C5-C7-F9	111.3
F8-C7-F9	107.0